# Reaction energies, computed (gas phase, 298.15 K, from a machine-learned potential, ±0.7 kcal/mol)

{"reaction": "CC(Cl)OC1CSC(S)C1 + Cl → CCOC1CSC(S)C1 + ClCl", "delta_h_kcal_per_mol": 34.7}
{"reaction": "CC + COC1CSC(S)C1 → CCOC1CSC(S)C1 + C", "delta_h_kcal_per_mol": -5.4}
{"reaction": "CCOC1CC(S)S(=O)C1 + O → CCOC1CSC(S)C1 + OO", "delta_h_kcal_per_mol": 53.6}
{"reaction": "CCOC1CC(S)SC1Cl + Cl → CCOC1CSC(S)C1 + ClCl", "delta_h_kcal_per_mol": 29.0}
{"reaction": "O=[N+]([O-])c1c[nH]cc1[N+](=O)[O-] + O → O=[N+]([O-])c1cc[nH]c1 + O[N+](=O)[O-]", "delta_h_kcal_per_mol": 19.4}
{"reaction": "O=[N+]([O-])c1cc[nH]c1[N+](=O)[O-] + O → O=[N+]([O-])c1cc[nH]c1 + O[N+](=O)[O-]", "delta_h_kcal_per_mol": 19.3}
{"reaction": "O=[N+]([O-])c1c[nH]cc1Cl + Cl → O=[N+]([O-])c1cc[nH]c1 + ClCl", "delta_h_kcal_per_mol": 22.6}
{"reaction": "O=[N+]([O-])c1cc[nH]c1Cl + Cl → O=[N+]([O-])c1cc[nH]c1 + ClCl", "delta_h_kcal_per_mol": 23.5}
{"reaction": "CC(C)CC(O)(O)c1cc(Cl)cs1 + Cl → CC(C)CC(O)(O)c1cccs1 + ClCl", "delta_h_kcal_per_mol": 27.8}
{"reaction": "CC(C)C=C(O)c1cccs1 + O → CC(C)CC(O)(O)c1cccs1", "delta_h_kcal_per_mol": -12.8}
{"reaction": "CC(C)CC(O)(O)c1sccc1Cl + Cl → CC(C)CC(O)(O)c1cccs1 + ClCl", "delta_h_kcal_per_mol": 27.1}
{"reaction": "CC(C)CC(O)(O)c1sccc1[N+](=O)[O-] + O → CC(C)CC(O)(O)c1cccs1 + O[N+](=O)[O-]", "delta_h_kcal_per_mol": 25.8}
{"reaction": "CCc1cc(-c2ccccc2)c([N+](=O)[O-])cn1 + O → CCc1cc(-c2ccccc2)ccn1 + O[N+](=O)[O-]", "delta_h_kcal_per_mol": 24.9}
{"reaction": "ClCCc1cc(-c2ccccc2)ccn1 + Cl → CCc1cc(-c2ccccc2)ccn1 + ClCl", "delta_h_kcal_per_mol": 29.4}
{"reaction": "CCc1cc(-c2ccccc2[N+](=O)[O-])ccn1 + O → CCc1cc(-c2ccccc2)ccn1 + O[N+](=O)[O-]", "delta_h_kcal_per_mol": 25.7}